Heats of reaction (calculated, gas phase, 298.15 K, from a machine-learned potential, ±0.8 kcal/mol)

reaction: type, heat of reaction (kcal/mol), Gibbs energy of reaction (kcal/mol)
CCc1cc(SC)nc(S(C)(=O)=O)n1 + hydrogen peroxide (OO) = CCc1cc(S(C)=O)nc(S(C)(=O)=O)n1 + water (O): oxidation of the sulfur atom with hydrogen peroxide, -45.6, -44.1
CCc1cc(SC)nc(S(C)(=O)=O)n1 + chlorine (ClCl) = CCc1nc(S(C)(=O)=O)nc(SC)c1Cl + hydrogen chloride (Cl): chlorination of the aromatic ring, -27.5, -26.6
CCc1cc(SC)nc(S(C)(=O)=O)n1 + chlorine (ClCl) = CCc1cc(SC)nc(S(=O)(=O)CCl)n1 + hydrogen chloride (Cl): chlorination of a saturated carbon, -22.7, -21.9
CCc1cc(SC)nc(S(C)(=O)=O)n1 + chlorine (ClCl) = CSc1cc(CCCl)nc(S(C)(=O)=O)n1 + hydrogen chloride (Cl): chlorination of a saturated carbon, -28.1, -27.0